Bonds broken and formed (computed, gas phase, 298.15 K, bond dissociation enthalpies in kJ/mol, ±3 kJ/mol)

COS(=O)(=O)c1cccc(C(C)=O)c1 + CCl -> C + COS(=O)(=O)c1cccc(C(=O)CCl)c1: ΔH 6 kJ/mol
  broken: H-C in COS(=O)(=O)c1cccc(C(C)=O)c1 408, C-Cl in CCl 350
  formed: H-C in C 438, C-Cl in COS(=O)(=O)c1cccc(C(=O)CCl)c1 314